Calculated positions (Å) and forces (meV/Å, ±9), one bond to hydrogen stretched or pressed. Atoms in the order of the SMILES, hydrogens last

molecule,bond,relaxed length (Å),length (Å),"force on H, away from its neighbour (meV/Å)",energy above the relaxed shape (meV)
CN(C)[C@H](C[S@](C)=O)N=O,C1–H13,1.088,1.305,-3954,526
C=C[C@H]([SiH3])N/C=C/C(F)(F)F,C7–H21,1.078,1.294,-4279,562
C=C(C)C/N=C(/Cc1cccs1)OC,C3–H18,1.091,1.201,-2585,157
NCN1CCN([N+](=O)[O-])CC1,C5–H18,1.094,1.312,-3758,505
C/C(O)=C/c1ccc([N+](=O)[O-])cc1,C12–H21,1.078,0.992,3981,158
C#C[C@H](Br)C[N+](=O)[O-],C1–H9,1.061,0.934,7476,424

**CN(C)[C@H](C[S@](C)=O)N=O**

{"atoms": ["C", "N", "C", "C", "C", "S", "C", "O", "N", "O", "H", "H", "H", "H", "H", "H", "H", "H", "H", "H", "H", "H"],
 "positions": [[-0.523, -1.682, -1.113], [-1.144, -0.679, -0.261], [-2.477, -1.079, 0.165], [-0.35, -0.218, 0.837], [0.984, 0.375, 0.417], [0.669, 1.688, -0.791], [2.362, 2.294, -0.813], [-0.137, 2.706, -0.081], [-0.019, -1.344, 1.792], [0.003, -0.987, 2.945], [0.38, -1.284, -1.571], [-0.276, -2.608, -0.584], [-1.353, -1.947, -2.085], [-3.096, -1.241, -0.714], [-2.92, -0.278, 0.754], [-2.48, -1.999, 0.764], [-0.911, 0.531, 1.397], [1.648, -0.367, -0.027], [1.465, 0.83, 1.282], [2.381, 3.142, -1.493], [2.638, 2.611, 0.19], [3.023, 1.51, -1.178]],
 "forces": [[-2157.0, -495.0, -2505.0], [-148.0, -176.0, -188.0], [-2.0, 20.0, 54.0], [80.0, -1.0, 9.0], [-22.0, -1.0, 0.0], [17.0, -17.0, -32.0], [-18.0, -17.0, -12.0], [-12.0, 15.0, 15.0], [-1.0, 23.0, 32.0], [3.0, -16.0, -43.0], [-109.0, -25.0, -101.0], [-197.0, -77.0, -173.0], [2529.0, 730.0, 2951.0], [9.0, -4.0, -23.0], [6.0, 2.0, 10.0], [3.0, 8.0, -17.0], [-14.0, 8.0, -9.0], [4.0, 0.0, -8.0], [19.0, 7.0, 19.0], [1.0, 9.0, 3.0], [3.0, 8.0, 17.0], [7.0, -2.0, -1.0]]}

**C=C[C@H]([SiH3])N/C=C/C(F)(F)F**

{"atoms": ["C", "C", "C", "Si", "N", "C", "C", "C", "F", "F", "F", "H", "H", "H", "H", "H", "H", "H", "H", "H", "H"],
 "positions": [[1.167, 1.467, -1.349], [1.423, 0.183, -1.113], [0.393, -0.857, -0.758], [0.197, -2.1, -2.174], [-0.916, -0.341, -0.424], [-1.179, 0.304, 0.753], [-0.332, 0.446, 1.782], [-0.756, 1.096, 3.04], [-2.008, 1.574, 2.988], [0.043, 2.128, 3.364], [-0.707, 0.254, 4.09], [0.167, 1.87, -1.255], [1.958, 2.149, -1.623], [2.438, -0.187, -1.203], [0.755, -1.428, 0.104], [-0.49, -3.313, -1.698], [1.52, -2.444, -2.723], [-0.625, -1.441, -3.212], [-1.554, -0.163, -1.179], [-2.184, 0.693, 0.83], [0.897, 0.041, 1.755]],
 "forces": [[1.0, 43.0, -5.0], [-38.0, -42.0, -7.0], [-1.0, 17.0, -32.0], [-28.0, 19.0, -8.0], [-20.0, 2.0, -10.0], [272.0, -125.0, -84.0], [3607.0, -1193.0, -87.0], [248.0, -59.0, 109.0], [11.0, -20.0, -38.0], [-31.0, 9.0, -4.0], [-18.0, 19.0, -19.0], [15.0, -9.0, 2.0], [-11.0, -7.0, 4.0], [23.0, -3.0, 1.0], [0.0, -12.0, -4.0], [-2.0, -6.0, 3.0], [13.0, -3.0, 0.0], [11.0, -10.0, 3.0], [16.0, 2.0, 6.0], [-10.0, 21.0, 47.0], [-4056.0, 1358.0, 126.0]]}

**C=C(C)C/N=C(/Cc1cccs1)OC**

{"atoms": ["C", "C", "C", "C", "N", "C", "C", "C", "C", "C", "C", "S", "O", "C", "H", "H", "H", "H", "H", "H", "H", "H", "H", "H", "H", "H", "H", "H", "H"],
 "positions": [[2.204, -3.302, -0.217], [2.469, -2.01, -0.413], [3.388, -1.521, -1.489], [1.856, -0.955, 0.464], [1.104, 0.0, -0.346], [0.381, 0.837, 0.269], [-0.471, 1.801, -0.509], [-1.914, 1.374, -0.509], [-2.411, 0.1, -0.516], [-3.833, 0.062, -0.529], [-4.39, 1.308, -0.529], [-3.188, 2.528, -0.514], [0.324, 0.839, 1.628], [-0.45, 1.832, 2.295], [2.655, -4.068, -0.835], [1.531, -3.623, 0.567], [3.756, -2.344, -2.098], [4.329, -0.949, -1.01], [2.868, -0.808, -2.127], [1.219, -1.418, 1.22], [2.647, -0.419, 1.001], [-0.077, 1.806, -1.523], [-0.381, 2.812, -0.111], [-1.773, -0.772, -0.516], [-4.412, -0.848, -0.537], [-5.434, 1.573, -0.537], [-0.035, 2.826, 2.135], [-0.39, 1.586, 3.35], [-1.49, 1.807, 1.975]],
 "forces": [[33.0, -23.0, -36.0], [71.0, 90.0, 63.0], [1768.0, 1045.0, 933.0], [10.0, -12.0, -10.0], [19.0, -24.0, -16.0], [-3.0, 12.0, 21.0], [-27.0, 9.0, -5.0], [20.0, 0.0, 5.0], [0.0, -11.0, 3.0], [10.0, -13.0, -3.0], [-31.0, -14.0, 3.0], [6.0, 27.0, -4.0], [-10.0, 12.0, 11.0], [11.0, -23.0, -4.0], [-8.0, 11.0, 19.0], [-6.0, 4.0, -10.0], [83.0, 48.0, 44.0], [-2029.0, -1220.0, -1038.0], [84.0, 62.0, 44.0], [-7.0, 2.0, -3.0], [2.0, -7.0, -7.0], [-4.0, 0.0, 0.0], [2.0, 1.0, -2.0], [-4.0, 0.0, 0.0], [-5.0, 8.0, 1.0], [18.0, 1.0, -5.0], [4.0, 6.0, 3.0], [2.0, 3.0, -12.0], [-9.0, 2.0, 6.0]]}

**NCN1CCN([N+](=O)[O-])CC1**

{"atoms": ["N", "C", "N", "C", "C", "N", "N", "O", "O", "C", "C", "H", "H", "H", "H", "H", "H", "H", "H", "H", "H", "H", "H"],
 "positions": [[-2.244, -2.222, 0.461], [-2.076, -1.008, -0.313], [-0.869, -0.327, 0.115], [0.324, -1.091, -0.218], [1.555, -0.433, 0.365], [1.624, 0.945, -0.119], [2.796, 1.605, 0.226], [2.77, 2.825, 0.225], [3.775, 0.916, 0.461], [0.418, 1.742, 0.09], [-0.768, 0.991, -0.481], [-2.968, -2.803, 0.064], [-2.508, -1.995, 1.41], [-2.02, -1.296, -1.375], [-2.898, -0.293, -0.206], [0.221, -2.092, 0.191], [0.439, -1.173, -1.311], [1.499, -0.448, 1.676], [2.45, -0.954, 0.045], [0.265, 1.923, 1.159], [0.542, 2.693, -0.414], [-1.673, 1.556, -0.257], [-0.665, 0.931, -1.577]],
 "forces": [[12.0, 34.0, 4.0], [-2.0, -23.0, -6.0], [-25.0, -25.0, -20.0], [-32.0, 30.0, 248.0], [-195.0, 211.0, 3102.0], [-62.0, -293.0, 234.0], [162.0, -1.0, 30.0], [-26.0, 2.0, -5.0], [-66.0, 23.0, -29.0], [-20.0, 11.0, -10.0], [-2.0, 4.0, 0.0], [-14.0, -10.0, -9.0], [7.0, -4.0, -6.0], [-11.0, 4.0, -4.0], [11.0, -4.0, 1.0], [2.0, 1.0, 0.0], [42.0, 21.0, 9.0], [167.0, 22.0, -3754.0], [31.0, 8.0, 214.0], [16.0, -16.0, 7.0], [2.0, -2.0, -4.0], [3.0, 0.0, -4.0], [-2.0, 5.0, 2.0]]}

**C/C(O)=C/c1ccc([N+](=O)[O-])cc1**

{"atoms": ["C", "C", "O", "C", "C", "C", "C", "C", "N", "O", "O", "C", "C", "H", "H", "H", "H", "H", "H", "H", "H", "H"],
 "positions": [[-3.871, 0.092, -0.829], [-2.384, 0.163, -0.79], [-1.882, 0.574, -1.984], [-1.641, -0.161, 0.281], [-0.178, -0.104, 0.361], [0.513, -1.115, 1.044], [1.895, -1.104, 1.141], [2.593, -0.062, 0.548], [4.056, -0.046, 0.637], [4.646, 0.887, 0.113], [4.598, -0.967, 1.231], [1.95, 0.969, -0.117], [0.565, 0.944, -0.2], [-4.279, 1.073, -1.073], [-4.191, -0.599, -1.609], [-4.268, -0.232, 0.127], [-0.923, 0.5, -1.97], [-2.167, -0.553, 1.14], [-0.046, -1.923, 1.496], [2.433, -1.883, 1.658], [2.482, 1.71, -0.506], [0.054, 1.777, -0.665]],
 "forces": [[15.0, 43.0, -29.0], [-29.0, -4.0, -18.0], [-12.0, 8.0, 3.0], [20.0, 5.0, 24.0], [-41.0, -10.0, -1.0], [38.0, 6.0, 6.0], [-21.0, -22.0, 11.0], [-17.0, -41.0, 11.0], [-41.0, -65.0, 46.0], [-6.0, 45.0, -30.0], [-2.0, 23.0, -11.0], [-2022.0, -2897.0, 1521.0], [-14.0, -34.0, 24.0], [4.0, -21.0, 8.0], [3.0, -7.0, 1.0], [-11.0, -10.0, 20.0], [17.0, -6.0, -4.0], [1.0, -3.0, -6.0], [-3.0, 4.0, -5.0], [-1.0, 6.0, -3.0], [2114.0, 2985.0, -1572.0], [8.0, -4.0, 4.0]]}

**C#C[C@H](Br)C[N+](=O)[O-]**

{"atoms": ["C", "C", "C", "Br", "C", "N", "O", "O", "H", "H", "H", "H"],
 "positions": [[-2.132, -0.226, 1.869], [-1.451, -0.227, 0.876], [-0.598, -0.203, -0.296], [-0.513, -1.981, -1.105], [0.801, 0.249, 0.073], [1.647, 0.419, -1.148], [2.789, 0.001, -1.094], [1.14, 0.995, -2.097], [-2.67, -0.232, 2.632], [-1.004, 0.438, -1.072], [0.758, 1.231, 0.543], [1.307, -0.461, 0.715]],
 "forces": [[4381.0, 42.0, -6209.0], [-55.0, -6.0, 87.0], [0.0, -7.0, 8.0], [-5.0, 7.0, 3.0], [-32.0, 32.0, 6.0], [3.0, 4.0, -13.0], [4.0, -1.0, 4.0], [0.0, -7.0, 7.0], [-4310.0, -41.0, 6108.0], [-5.0, 6.0, -4.0], [4.0, -17.0, -7.0], [17.0, -12.0, 13.0]]}